# Vibrations (computed, isolated molecules, harmonic)

## CC(=O)[C@H]1CC[C@H]2SCNC[C@H](N(C)C)[C@]21B(O)O, C12H23BN2O3S

Frequencies (harmonic, cm-1): 49, 53, 78, 91, 102, 124, 129, 144, 153, 183, 191, 219, 225, 249, 251, 264, 272, 286, 293, 311, 338, 344, 364, 388, 426, 480, 501, 522, 534, 559, 567, 598, 614, 655, 690, 720, 756, 821, 828, 848, 874, 907, 924, 938, 945, 960, 980, 984, 996, 1019, 1022, 1040, 1054, 1063, 1071, 1083, 1096, 1112, 1120, 1144, 1171, 1184, 1190, 1196, 1219, 1227, 1243, 1259, 1273, 1288, 1297, 1315, 1317, 1329, 1348, 1367, 1374, 1379, 1395, 1404, 1427, 1431, 1437, 1449, 1471, 1475, 1482, 1484, 1488, 1492, 1493, 1504, 1505, 1508, 1514, 1527, 1753, 2951, 2956, 2997, 3002, 3038, 3048, 3049, 3060, 3062, 3070, 3075, 3076, 3094, 3100, 3111, 3112, 3116, 3116, 3128, 3156, 3287, 3491, 3842
Zero-point energy: 226.9 kcal/mol
Entropy at 298.15 K (vibrations below 60 cm^-1 counted as 60): 589.8 J/(mol K)
Rotational constants (GHz): 0.429, 0.354, 0.330

## CC(=O)[C@H]1CC[C@H]2SCNC[C@@H](N(C)C)[C@@]21B(O)O, C12H23BN2O3S

Frequencies (harmonic, cm-1): 60, 75, 83, 86, 115, 126, 128, 138, 168, 179, 194, 201, 219, 223, 241, 269, 271, 281, 293, 305, 327, 340, 352, 371, 376, 414, 439, 484, 500, 518, 547, 569, 596, 615, 634, 658, 681, 691, 745, 811, 821, 874, 893, 912, 945, 956, 964, 979, 995, 997, 1014, 1028, 1039, 1058, 1074, 1082, 1102, 1103, 1119, 1126, 1147, 1178, 1193, 1196, 1211, 1229, 1255, 1260, 1269, 1296, 1305, 1307, 1318, 1323, 1330, 1349, 1361, 1363, 1377, 1389, 1402, 1420, 1445, 1453, 1472, 1474, 1476, 1484, 1488, 1488, 1494, 1506, 1511, 1511, 1518, 1530, 1753, 2953, 2967, 2990, 3000, 3026, 3027, 3040, 3041, 3059, 3064, 3066, 3075, 3094, 3105, 3111, 3113, 3130, 3139, 3158, 3169, 3568, 3863, 3874
Zero-point energy: 226.0 kcal/mol
Entropy at 298.15 K (vibrations below 60 cm^-1 counted as 60): 596.3 J/(mol K)
Rotational constants (GHz): 0.477, 0.360, 0.286

## CC(=O)[C@H]1CCC[C@@H](C(=O)Nc2ncc3[nH]cnc3n2)O1, C13H15N5O3

Frequencies (harmonic, cm-1): 12, 21, 34, 42, 44, 108, 128, 129, 174, 180, 196, 213, 247, 275, 304, 306, 368, 377, 388, 429, 444, 461, 484, 500, 522, 571, 589, 598, 616, 639, 678, 715, 750, 776, 813, 820, 821, 850, 875, 877, 904, 923, 942, 945, 949, 953, 958, 1016, 1028, 1064, 1072, 1109, 1132, 1136, 1143, 1186, 1191, 1215, 1234, 1261, 1265, 1289, 1302, 1318, 1326, 1329, 1334, 1371, 1378, 1387, 1393, 1395, 1404, 1416, 1434, 1467, 1470, 1477, 1481, 1489, 1502, 1526, 1568, 1631, 1664, 1775, 1784, 2999, 3002, 3028, 3036, 3041, 3049, 3093, 3110, 3118, 3119, 3168, 3174, 3253, 3599, 3678
Zero-point energy: 179.2 kcal/mol
Entropy at 298.15 K (vibrations below 60 cm^-1 counted as 60): 577.3 J/(mol K)
Rotational constants (GHz): 0.627, 0.148, 0.123

## CC(=O)[C@H]1CCC[C@H](C(C)(C)CC(N)=O)N1, C12H22N2O2

Frequencies (harmonic, cm-1): 40, 53, 63, 106, 110, 142, 158, 178, 191, 226, 232, 273, 279, 294, 308, 317, 361, 384, 410, 421, 437, 449, 464, 483, 518, 531, 570, 583, 641, 688, 740, 756, 774, 809, 856, 881, 894, 901, 928, 951, 962, 968, 978, 982, 1010, 1037, 1062, 1085, 1091, 1102, 1125, 1156, 1172, 1195, 1203, 1215, 1239, 1258, 1289, 1296, 1315, 1336, 1357, 1364, 1373, 1381, 1392, 1398, 1404, 1409, 1411, 1428, 1468, 1478, 1483, 1486, 1488, 1495, 1499, 1504, 1507, 1518, 1519, 1653, 1748, 1760, 2957, 2991, 3009, 3036, 3038, 3044, 3046, 3050, 3055, 3081, 3103, 3106, 3108, 3112, 3115, 3116, 3123, 3129, 3162, 3541, 3551, 3700
Zero-point energy: 211.8 kcal/mol
Entropy at 298.15 K (vibrations below 60 cm^-1 counted as 60): 539.0 J/(mol K)
Rotational constants (GHz): 0.768, 0.406, 0.314

## CC(=O)[C@H]1CCC[C@](C)(/N=C\c2[nH]cc(/C=N/O)c2C)S1, C15H21N3O2S

Frequencies (harmonic, cm-1): 18, 47, 50, 54, 77, 84, 107, 123, 132, 143, 151, 166, 181, 196, 218, 230, 253, 268, 281, 309, 319, 328, 355, 378, 381, 400, 404, 411, 427, 487, 510, 535, 551, 593, 602, 628, 643, 674, 697, 740, 752, 780, 812, 826, 838, 843, 878, 904, 928, 942, 952, 959, 964, 977, 991, 1017, 1037, 1059, 1062, 1095, 1107, 1112, 1138, 1155, 1183, 1200, 1209, 1229, 1247, 1260, 1275, 1293, 1314, 1323, 1362, 1375, 1382, 1395, 1396, 1406, 1409, 1428, 1444, 1453, 1474, 1476, 1481, 1482, 1489, 1494, 1494, 1496, 1502, 1508, 1555, 1594, 1664, 1683, 1767, 3023, 3030, 3031, 3042, 3046, 3048, 3049, 3076, 3081, 3097, 3104, 3111, 3112, 3121, 3121, 3138, 3138, 3163, 3256, 3468, 3849
Zero-point energy: 217.5 kcal/mol
Entropy at 298.15 K (vibrations below 60 cm^-1 counted as 60): 641.6 J/(mol K)
Rotational constants (GHz): 0.552, 0.136, 0.123

## CC(=O)[C@H]1CCC[C@](C)(/N=C\c2[nH]cc(/C=N\O)c2C)S1, C15H21N3O2S

Frequencies (harmonic, cm-1): 21, 35, 42, 62, 72, 90, 96, 100, 107, 135, 149, 173, 206, 210, 227, 238, 252, 260, 265, 280, 305, 314, 348, 380, 402, 421, 423, 455, 502, 510, 554, 564, 574, 587, 610, 650, 661, 677, 697, 744, 765, 780, 831, 844, 848, 866, 876, 901, 916, 927, 933, 947, 953, 966, 980, 1013, 1039, 1058, 1064, 1092, 1103, 1111, 1120, 1137, 1183, 1199, 1205, 1209, 1248, 1278, 1298, 1322, 1325, 1342, 1348, 1373, 1382, 1395, 1396, 1398, 1408, 1416, 1426, 1448, 1473, 1474, 1482, 1488, 1493, 1494, 1496, 1500, 1503, 1509, 1534, 1596, 1663, 1696, 1770, 3028, 3031, 3039, 3040, 3043, 3045, 3047, 3077, 3082, 3096, 3096, 3098, 3120, 3122, 3138, 3138, 3165, 3178, 3304, 3471, 3846
Zero-point energy: 217.9 kcal/mol
Entropy at 298.15 K (vibrations below 60 cm^-1 counted as 60): 641.7 J/(mol K)
Rotational constants (GHz): 0.482, 0.153, 0.134